A molecule relaxed and distorted, calculated positions (Å). Atoms in the order of the SMILES, hydrogens last

C=C[C@H]1CCC=C1OC:

Relaxed:
{"atoms": ["C", "C", "C", "C", "C", "C", "C", "O", "C", "H", "H", "H", "H", "H", "H", "H", "H", "H", "H", "H", "H"],
 "positions": [[-2.66, 0.46, -1.54], [-1.5, 0.79, -0.98], [-0.34, -0.13, -0.82], [0.93, 0.35, -1.56], [2.12, -0.1, -0.69], [1.51, -0.23, 0.68], [0.17, -0.25, 0.59], [-0.76, -0.41, 1.56], [-0.23, -0.57, 2.86], [-2.83, -0.55, -1.91], [-3.47, 1.17, -1.65], [-1.36, 1.8, -0.61], [-0.64, -1.13, -1.17], [0.91, 1.44, -1.6], [0.97, -0.02, -2.58], [2.94, 0.61, -0.73], [2.51, -1.06, -1.03], [2.08, -0.35, 1.58], [-1.08, -0.68, 3.53], [0.4, -1.45, 2.92], [0.35, 0.31, 3.15]]}

7.67 eV higher:
{"atoms": ["C", "C", "C", "C", "C", "C", "C", "O", "C", "H", "H", "H", "H", "H", "H", "H", "H", "H", "H", "H", "H"],
 "positions": [[-2.63, 0.54, -1.44], [-1.48, 1.03, -1.09], [-0.42, -0.15, -0.75], [1.03, 0.22, -1.64], [2.06, -0.05, -0.73], [1.52, -0.19, 0.63], [0.28, -0.48, 0.69], [-0.79, -0.39, 1.5], [-0.44, -0.65, 2.91], [-2.85, -0.58, -1.86], [-3.54, 1.27, -1.61], [-1.43, 1.69, -0.55], [-0.76, -1.22, -1.22], [0.8, 1.27, -1.46], [1.19, -0.04, -2.68], [2.87, 0.66, -0.73], [2.66, -1.22, -1.08], [2.14, -0.29, 1.5], [-1.11, -0.82, 3.7], [0.4, -1.52, 3.06], [0.55, 0.32, 3.01]]}